Acidities (computed, isolated molecules, 298.15 K, ±0.02 eV)

O=C(C=Cc1ccc(C(F)(F)F)cc1)OCCO:

ion formed	atom	deprotonation enthalpy (eV)
O=C(C=Cc1ccc(C(F)(F)F)cc1)OCC[O-]	O	15.756

COCCCCCS:

ion formed	atom	deprotonation enthalpy (eV)
COCCCCC[S-]	S	15.280

CC(=O)CN(C)C(=O)CC(=O)O:

ion formed	atom	deprotonation enthalpy (eV)
CC(=O)CN(C)C(=O)CC(=O)[O-]	O	14.339
CC(=O)CN(C)C(=O)[CH-]C(=O)O	C	14.529
CC(=O)[CH-]N(C)C(=O)CC(=O)O	C	14.638

CC1CC(O)C(=O)O1:

ion formed	atom	deprotonation enthalpy (eV)
CC1CC([O-])C(=O)O1	O	15.700
CC1C[C-](O)C(=O)O1	C	16.056

CSC(CC(C)(C)C)C(=O)NCC(C)=O:

ion formed	atom	deprotonation enthalpy (eV)
CSC(CC(C)(C)C)C(=O)[N-]CC(C)=O	N	15.025
CSC(CC(C)(C)C)C(=O)N[CH-]C(C)=O	C	15.181
CS[C-](CC(C)(C)C)C(=O)NCC(C)=O	C	15.317
[CH2-]C(=O)CNC(=O)C(CC(C)(C)C)SC	C	15.321

C=CC(C)CCS(C)(=O)=O:

ion formed	atom	deprotonation enthalpy (eV)
C=CC(C)CCS([CH2-])(=O)=O	C	15.856
C=CC(C)C[CH-]S(C)(=O)=O	C	15.892

COC(=O)C1C=C1C=O:

ion formed	atom	deprotonation enthalpy (eV)
COC(=O)[C-]1C=C1C=O	C	16.108

CSc1n[nH]c(C(F)(F)F)n1:

ion formed	atom	deprotonation enthalpy (eV)
CSc1n[n-]c(C(F)(F)F)n1	N	14.118

C=CCC(N)CN(C)C:

ion formed	atom	deprotonation enthalpy (eV)
C=CCC([NH-])CN(C)C	N	16.946

CC(=O)NC(CCl)C(=O)NCC(=O)O:

ion formed	atom	deprotonation enthalpy (eV)
CC(=O)NC(CCl)C(=O)NCC(=O)[O-]	O	14.119
CC(=O)NC(CCl)C(=O)[N-]CC(=O)O	N	14.247
CC(=O)[N-]C(CCl)C(=O)NCC(=O)O	N	14.406
[CH2-]C(=O)NC(CCl)C(=O)NCC(=O)O	C	15.083
CC(=O)NC(CCl)C(=O)N[CH-]C(=O)O	C	15.152